Computed isomers (gas phase, 298.15 K):

C10H16S2 (±0.5 kcal/mol):

isomer	relative enthalpy (kcal/mol)
C1CS[C@H]2C[C@H]3SCC[C@H]3[C@@H]2C1	0.0
C1C[C@H]2CC[C@@H]3SCC[C@]23CS1	1.2
C=C[C@H]1CSC[C@@H]2CCSC[C@@H]21	16.0
C1C[C@H]2C[C@H]3CC[C@H]3S[C@@H]2CS1	19.0
C=C[C@H](SC)S/C=C/C1CCC1	59.7

C6H9Cl (±0.3 kcal/mol):

isomer	relative enthalpy (kcal/mol)
C=C(C)/C=C(/C)Cl	0.0
C=C(C)/C=C/CCl	0.5
C[C@H]1C[C@@H]1/C=C\Cl	10.8
C#CCC(C)(C)Cl	12.1
ClC/C=C/C1CC1	13.5
C=CC[C@H]1C[C@@H]1Cl	15.0

C10H12O2 (±0.2 kcal/mol):

isomer	relative enthalpy (kcal/mol)
C#CC/C(O)=C/C(=O)CC1CC1	0.0
C#CC/C(O)=C\C(=O)CC1CC1	8.5